## Bonds broken and formed, computed (gas phase, 298.15 K, bond dissociation enthalpies in kcal/mol, ±0.6 kcal/mol)

C[Si](C)(C)CC(N)c1ccc(F)cc1 + chloromethane (CCl) -> CC(N)c1ccc(F)cc1 + C[Si](C)(C)CCl: ΔH -0.5 kcal/mol
  broken: C-C in C[Si](C)(C)CC(N)c1ccc(F)cc1 70.0, C-Cl in chloromethane (CCl) 83.6
  formed: C-C in CC(N)c1ccc(F)cc1 72.3, C-Cl in C[Si](C)(C)CCl 81.8

N#CCC(=O)C=CCC1CC1 + ammonia (N) -> aminocyclopropane (NC1CC1) + CC=CC(=O)CC#N: ΔH 8.5 kcal/mol
  broken: C-C in N#CCC(=O)C=CCC1CC1 81.2, N-H in ammonia (N) 107.2
  formed: C-N in aminocyclopropane (NC1CC1) 95.6, C-H in CC=CC(=O)CC#N 84.3